Calculated isomers of C2H4ClNO (gas phase, 298.15 K, from a machine-learned potential, ±0.15 kcal/mol):

isomer             relative enthalpy (kcal/mol)
C/[N+]([O-])=C\Cl  1.9
C/[N+]([O-])=C/Cl  0.0